Calculated bonds broken and formed (gas phase, 298.15 K, bond dissociation enthalpies in kJ/mol, machine-learned potential, ±2 kJ/mol)

N#CCC(F)=C=O + C → CC#N + CC(F)=C=O; broken C-C in N#CCC(F)=C=O 391.5, C-H in C 438.0; formed C-C in CC#N 511.7, C-H in CC(F)=C=O 332.7; ΔH 829.5 - 844.4 = -14.9 kJ/mol

O=C=C(CC(=O)O)CC(F)F + C → CC(=O)O + CC(=C=O)CC(F)F; broken C-C in O=C=C(CC(=O)O)CC(F)F 338.9, C-H in C 438.0; formed C-C in CC(=O)O 392.3, C-H in CC(=C=O)CC(F)F 375.5; ΔH 776.9 - 767.8 = 9.1 kJ/mol